## Effects of one substituent, calculated (isolated molecules, 298.15 K, machine-learned potential, ±0.6 kcal/mol)

### Deprotonation enthalpy

{"substituent": "nitro", "molecule": "CCCS(=O)(=O)NC[N+](=O)[O-]", "product": "CCCS(=O)(=O)[N-]C[N+](=O)[O-]", "deprotonation_enthalpy_kcal_per_mol": 329.7}
{"substituent": "carboxy", "molecule": "CCCS(=O)(=O)NCC(=O)O", "product": "CCCS(=O)(=O)[N-]CC(=O)O", "deprotonation_enthalpy_kcal_per_mol": 330.4}
{"substituent": "methylsulfonyl", "molecule": "CCCS(=O)(=O)NCS(C)(=O)=O", "product": "CCCS(=O)(=O)[N-]CS(C)(=O)=O", "deprotonation_enthalpy_kcal_per_mol": 330.7}
{"substituent": "cyano", "molecule": "CCCS(=O)(=O)NCC#N", "product": "CCCS(=O)(=O)[N-]CC#N", "deprotonation_enthalpy_kcal_per_mol": 333.4}
{"substituent": "carbamoyl", "molecule": "CCCS(=O)(=O)NCC(N)=O", "product": "CCCS(=O)(=O)[N-]CC(N)=O", "deprotonation_enthalpy_kcal_per_mol": 336.0}
{"substituent": "trifluoromethyl", "molecule": "CCCS(=O)(=O)NCC(F)(F)F", "product": "CCCS(=O)(=O)[N-]CC(F)(F)F", "deprotonation_enthalpy_kcal_per_mol": 336.2}
{"substituent": "fluoro", "molecule": "CCCS(=O)(=O)NCF", "product": "CCCS(=O)(=O)[N-]CF", "deprotonation_enthalpy_kcal_per_mol": 338.1}
{"substituent": "formyl", "molecule": "CCCS(=O)(=O)NCC=O", "product": "CCCS(=O)(=O)[N-]CC=O", "deprotonation_enthalpy_kcal_per_mol": 339.1}
{"substituent": "acetoxy", "molecule": "CCCS(=O)(=O)NCOC(C)=O", "product": "CCCS(=O)(=O)[N-]COC(C)=O", "deprotonation_enthalpy_kcal_per_mol": 339.4}
{"substituent": "acetyl", "molecule": "CCCS(=O)(=O)NCC(C)=O", "product": "CCCS(=O)(=O)[N-]CC(C)=O", "deprotonation_enthalpy_kcal_per_mol": 339.6}
{"substituent": "hydroxymethyl", "molecule": "CCCS(=O)(=O)NCCO", "product": "CCCS(=O)(=O)[N-]CCO", "deprotonation_enthalpy_kcal_per_mol": 339.7}
{"substituent": "mercapto", "molecule": "CCCS(=O)(=O)NCS", "product": "CCCS(=O)(=O)[N-]CS", "deprotonation_enthalpy_kcal_per_mol": 340.1}
{"substituent": "acetamido", "molecule": "CCCS(=O)(=O)NCNC(C)=O", "product": "CCCS(=O)(=O)[N-]CNC(C)=O", "deprotonation_enthalpy_kcal_per_mol": 340.2}
{"substituent": "methylthio", "molecule": "CCCS(=O)(=O)NCSC", "product": "CCCS(=O)(=O)[N-]CSC", "deprotonation_enthalpy_kcal_per_mol": 340.7}
{"substituent": "methoxy", "molecule": "CCCS(=O)(=O)NCOC", "product": "CCCS(=O)(=O)[N-]COC", "deprotonation_enthalpy_kcal_per_mol": 342.0}
{"substituent": "hydroxy", "molecule": "CCCS(=O)(=O)NCO", "product": "CCCS(=O)(=O)[N-]CO", "deprotonation_enthalpy_kcal_per_mol": 342.0}
{"substituent": "ethynyl", "molecule": "C#CCNS(=O)(=O)CCC", "product": "C#CC[N-]S(=O)(=O)CCC", "deprotonation_enthalpy_kcal_per_mol": 342.5}
{"substituent": "methoxycarbonyl", "molecule": "CCCS(=O)(=O)NCC(=O)OC", "product": "CCCS(=O)(=O)[N-]CC(=O)OC", "deprotonation_enthalpy_kcal_per_mol": 343.3}
{"substituent": "dimethylamino", "molecule": "CCCS(=O)(=O)NCN(C)C", "product": "CCCS(=O)(=O)[N-]CN(C)C", "deprotonation_enthalpy_kcal_per_mol": 343.7}
{"substituent": "amino", "molecule": "CCCS(=O)(=O)NCN", "product": "CCCS(=O)(=O)[N-]CN", "deprotonation_enthalpy_kcal_per_mol": 344.1}
{"substituent": "aminomethyl", "molecule": "CCCS(=O)(=O)NCCN", "product": "CCCS(=O)(=O)[N-]CCN", "deprotonation_enthalpy_kcal_per_mol": 344.4}
{"substituent": "phenyl", "molecule": "CCCS(=O)(=O)NCc1ccccc1", "product": "CCCS(=O)(=O)[N-]Cc1ccccc1", "deprotonation_enthalpy_kcal_per_mol": 344.5}
{"substituent": "tert-butyl", "molecule": "CCCS(=O)(=O)NCC(C)(C)C", "product": "CCCS(=O)(=O)[N-]CC(C)(C)C", "deprotonation_enthalpy_kcal_per_mol": 344.9}
{"substituent": "vinyl", "molecule": "C=CCNS(=O)(=O)CCC", "product": "C=CC[N-]S(=O)(=O)CCC", "deprotonation_enthalpy_kcal_per_mol": 345.1}
{"substituent": "benzyl", "molecule": "CCCS(=O)(=O)NCCc1ccccc1", "product": "CCCS(=O)(=O)[N-]CCc1ccccc1", "deprotonation_enthalpy_kcal_per_mol": 346.1}
{"substituent": "isopropyl", "molecule": "CCCS(=O)(=O)NCC(C)C", "product": "CCCS(=O)(=O)[N-]CC(C)C", "deprotonation_enthalpy_kcal_per_mol": 346.2}
{"substituent": "cyclopropyl", "molecule": "CCCS(=O)(=O)NCC1CC1", "product": "CCCS(=O)(=O)[N-]CC1CC1", "deprotonation_enthalpy_kcal_per_mol": 346.6}
{"substituent": "ethyl", "molecule": "CCCNS(=O)(=O)CCC", "product": "CCC[N-]S(=O)(=O)CCC", "deprotonation_enthalpy_kcal_per_mol": 346.6}
{"substituent": "methyl", "molecule": "CCCS(=O)(=O)NCC", "product": "CCCS(=O)(=O)[N-]CC", "deprotonation_enthalpy_kcal_per_mol": 347.3}
{"substituent": "H", "molecule": "CCCS(=O)(=O)NC", "product": "CCCS(=O)(=O)[N-]C", "deprotonation_enthalpy_kcal_per_mol": 348.0}

### Imine formation with methylamine with CN

{"substituent": "2-hydroxyethyl", "molecule": "O=CCC(CCO)COc1ccccc1", "product": "CN=CCC(CCO)COc1ccccc1 + O", "reaction_enthalpy_kcal_per_mol": -6.3}
{"substituent": "acetoxy", "molecule": "CC(=O)OC(CC=O)COc1ccccc1", "product": "CN=CCC(COc1ccccc1)OC(C)=O + O", "reaction_enthalpy_kcal_per_mol": -5.1}
{"substituent": "chloromethyl", "molecule": "O=CCC(CCl)COc1ccccc1", "product": "CN=CCC(CCl)COc1ccccc1 + O", "reaction_enthalpy_kcal_per_mol": -4.9}
{"substituent": "H", "molecule": "O=CCCCOc1ccccc1", "product": "CN=CCCCOc1ccccc1 + O", "reaction_enthalpy_kcal_per_mol": -4.3}
{"substituent": "fluoromethyl", "molecule": "O=CCC(CF)COc1ccccc1", "product": "CN=CCC(CF)COc1ccccc1 + O", "reaction_enthalpy_kcal_per_mol": -4.2}
{"substituent": "methylsulfonyl", "molecule": "CS(=O)(=O)C(CC=O)COc1ccccc1", "product": "CN=CCC(COc1ccccc1)S(C)(=O)=O + O", "reaction_enthalpy_kcal_per_mol": -3.4}

### Loss of hydrogen bromide

{"substituent": "hydroxy", "molecule": "NC(=O)C(Br)CO", "product": "NC(=O)C=CO + Br", "reaction_enthalpy_kcal_per_mol": 3.4}
{"substituent": "4-(trifluoromethyl)phenyl", "molecule": "NC(=O)C(Br)Cc1ccc(C(F)(F)F)cc1", "product": "NC(=O)C=Cc1ccc(C(F)(F)F)cc1 + Br", "reaction_enthalpy_kcal_per_mol": 13.5}
{"substituent": "methyl", "molecule": "CCC(Br)C(N)=O", "product": "CC=CC(N)=O + Br", "reaction_enthalpy_kcal_per_mol": 14.4}
{"substituent": "silyl", "molecule": "NC(=O)C(Br)C[SiH3]", "product": "NC(=O)C=C[SiH3] + Br", "reaction_enthalpy_kcal_per_mol": 14.7}
{"substituent": "benzyl", "molecule": "NC(=O)C(Br)CCc1ccccc1", "product": "NC(=O)C=CCc1ccccc1 + Br", "reaction_enthalpy_kcal_per_mol": 15.2}
{"substituent": "H", "molecule": "CC(Br)C(N)=O", "product": "C=CC(N)=O + Br", "reaction_enthalpy_kcal_per_mol": 17.4}